# Isomers, calculated (gas phase, 298.15 K)

## C9H14ClN3S2 (±0.011 eV)

isomer: relative enthalpy (eV)
CS[C@@H]1CSN[C@H]1[C@@H](C)c1n[nH]cc1Cl: 0.000
CS[C@@H]1CSN[C@H]1[C@H](C)c1n[nH]cc1Cl: 0.014
CS[C@@H]1CSN[C@@H]1[C@@H](C)c1n[nH]cc1Cl: 0.046
CS[C@@H]1CSN[C@@H]1[C@H](C)c1n[nH]cc1Cl: 0.098

## C6H6BrF3O (±0.009 eV)

O=C(/C=C/CBr)CC(F)(F)F: 0.000
O=C(/C=C\CBr)CC(F)(F)F: 0.067

## C9H16O2S (±0.01 eV)

CS[C@@H]1CCCC[C@H]1OC(C)=O: 0.000
CS[C@@H]1CCCC[C@@H]1OC(C)=O: 0.001

## C7H10O2S (±0.02 eV)

CSC1=CCC[C@@H]1C(=O)O: 0.000
CC(=O)OC1=CCC[C@@H]1S: 0.344
C[S@@](=O)[C@H]1CCC=C1C=O: 1.426